Calculated forces (eV/Å, ±0.009) and positions (Å), distorted molecules. Atoms in the order of the SMILES, hydrogens last

COCC[C@@H](O)[C@@H](O)N(C)C

Energy above the relaxed shape: 0.142 eV

atom Fx Fy Fz x y z
C1 0.018 0.028 0.016 -0.349 -3.599 0.237
O2 0.080 -0.030 -0.113 -0.851 -2.318 -0.088
C3 2.357 1.962 -1.376 -1.356 -1.653 1.063
C4 0.072 0.022 -0.014 -1.948 -0.321 0.650
C5 -0.006 0.008 -0.014 -1.079 0.532 -0.264
O6 -0.006 0.008 0.002 -1.758 1.758 -0.444
C7 -0.009 -0.003 0.011 0.325 0.802 0.286
O8 0.004 0.012 -0.004 1.145 -0.352 0.231
N9 0.016 0.016 0.002 0.912 1.930 -0.410
C10 -0.033 0.004 -0.006 1.252 1.636 -1.798
C11 -0.024 -0.004 -0.006 2.079 2.443 0.295
H12 -0.011 -0.025 0.010 -1.136 -4.226 0.661
H13 -0.019 0.002 -0.014 0.472 -3.525 0.957
H14 -0.003 -0.003 -0.003 0.015 -4.049 -0.681
H15 -2.510 -2.028 1.516 -2.060 -2.227 1.498
H16 0.049 0.056 -0.030 -0.540 -1.515 1.780
H17 -0.008 0.009 0.011 -2.162 0.259 1.549
H18 -0.005 -0.008 -0.005 -2.896 -0.482 0.137
H19 -0.002 -0.001 0.014 -0.970 0.018 -1.227
H20 0.001 0.005 -0.003 -1.055 2.413 -0.563
H21 0.002 -0.001 -0.007 0.239 1.109 1.334
H22 -0.009 -0.015 -0.002 0.643 -1.066 -0.185
H23 0.007 -0.009 -0.002 2.015 0.856 -1.880
H24 0.026 0.003 0.017 0.365 1.322 -2.347
H25 -0.001 0.001 -0.001 1.629 2.545 -2.262
H26 0.003 -0.001 -0.002 1.808 2.682 1.322
H27 0.011 -0.010 0.006 2.904 1.722 0.306
H28 0.000 0.004 -0.004 2.420 3.355 -0.192

Bond to hydrogen, length, relaxed length, force on H away from its neighbour:
C1–H12 1.092 1.092 0.026
C1–H13 1.094 1.094 -0.023
C1–H14 1.085 1.085 0.003
C3–H15 1.007 1.094 3.565
C3–H16 1.095 1.095 0.024
C4–H17 1.091 1.091 0.015
C4–H18 1.090 1.090 0.008
C5–H19 1.097 1.097 -0.012
O6–H20 0.968 0.968 0.004
C7–H21 1.095 1.095 -0.007
O8–H22 0.967 0.967 0.017
C10–H23 1.094 1.094 0.011
C10–H24 1.089 1.089 -0.031
C10–H25 1.088 1.088 0.001
C11–H26 1.089 1.089 -0.003
C11–H27 1.096 1.096 0.015
C11–H28 1.089 1.089 0.005

C=C(C)COCOCC(C)(C)C

Energy above the relaxed shape: 7.993 eV

atom Fx Fy Fz x y z
C1 22.763 -0.725 19.072 3.691 0.745 2.308
C2 -23.241 0.466 -19.096 2.878 0.743 1.575
C3 3.315 -3.063 -2.875 2.146 2.055 0.985
C4 2.730 -1.385 3.953 2.032 -0.484 1.056
O5 0.355 -0.084 -4.830 2.096 -0.529 -0.262
C6 -0.113 1.082 -3.130 1.363 -1.593 -0.783
O7 -4.602 2.755 -0.704 0.065 -1.588 -0.459
C8 1.626 -1.800 -0.108 -0.655 -0.380 -1.206
C9 -3.708 -3.184 -2.050 -1.995 -0.009 -0.744
C10 -7.064 -12.417 1.193 -2.048 0.321 0.658
C11 0.557 -3.972 -2.277 -2.664 1.126 -1.525
C12 5.660 -0.694 4.242 -2.989 -1.375 -1.122
H13 -1.694 2.750 -1.117 4.250 -0.277 2.762
H14 -0.935 -1.922 -0.410 4.232 1.727 2.640
H15 1.269 2.467 1.166 2.671 2.860 1.317
H16 -0.108 -0.593 1.739 2.182 2.133 -0.164
H17 -3.198 0.077 1.023 1.189 2.058 1.301
H18 -1.254 1.252 0.270 2.618 -1.435 1.411
H19 0.264 0.377 0.993 0.971 -0.535 1.319
H20 2.082 -2.878 1.974 1.588 -2.538 -0.505
H21 0.522 1.379 0.678 1.447 -1.731 -1.901
H22 0.328 0.002 0.587 -0.662 -0.615 -2.288
H23 1.234 1.064 -0.232 -0.027 0.428 -0.961
H24 -0.306 2.797 -1.220 -1.703 -0.724 1.252
H25 5.798 8.399 3.307 -1.530 1.013 0.923
H26 1.498 0.993 -0.471 -3.137 0.280 1.018
H27 -1.514 -0.023 0.665 -3.678 1.188 -1.277
H28 0.165 1.064 0.540 -2.648 0.779 -2.590
H29 1.616 3.064 0.118 -2.229 2.014 -1.330
H30 -2.001 0.187 0.761 -3.937 -1.219 -0.749
H31 -2.124 2.831 -2.113 -2.380 -2.354 -0.453
H32 0.083 -0.264 -1.649 -2.956 -1.600 -2.138

Bond to hydrogen, length, relaxed length, force on H away from its neighbour:
C1–H13 1.250 1.080 -3.411
C1–H14 1.169 1.080 -2.163
C3–H15 1.017 1.088 2.989
C3–H16 1.152 1.089 -1.778
C3–H17 1.008 1.092 3.358
C4–H18 1.172 1.095 -1.561
C4–H19 1.094 1.095 -0.035
C6–H20 1.010 1.092 3.698
C6–H21 1.130 1.093 -0.801
C8–H22 1.107 1.097 -0.576
C8–H23 1.052 1.095 1.499
C10–H24 1.251 1.089 -3.001
C10–H25 0.904 1.092 10.720
C10–H26 1.148 1.090 -1.605
C11–H27 1.046 1.090 1.624
C11–H28 1.120 1.091 -0.841
C11–H29 1.008 1.091 3.420
C12–H30 1.031 1.090 2.144
C12–H31 1.333 1.088 -4.110
C12–H32 1.041 1.092 1.669